# Calculated geometry (gas phase, Å, at the energy minimum)

41
C16H20N4O
H -0.909 3.572 1.036
H -0.477 -1.591 -0.359
C 0.066 -1.739 -3.684
C -0.975 1.150 -0.793
C 1.395 0.554 0.687
N 0.448 -2.625 -4.663
C -0.056 -2.182 -2.354
C -1.146 0.781 0.672
H -0.637 1.418 -3.406
C -0.397 -1.266 -1.387
C -1.086 2.898 1.873
H -0.445 -1.620 -6.105
C 2.418 0.352 0.077
N 0.960 -2.120 2.200
C 0.214 1.411 3.578
H -0.605 1.652 4.255
H 0.235 -3.591 -4.486
N -0.144 -0.475 -4.053
H 1.424 -2.939 2.568
C 0.083 0.070 2.827
H 1.154 1.499 4.121
H 1.148 -1.776 -6.287
C -0.615 0.073 -1.750
O -1.133 2.296 -1.173
H 2.117 -0.546 3.087
H 0.126 -3.219 -2.106
H 3.307 0.187 -0.480
C -0.473 0.396 -3.094
C 0.194 0.824 1.456
H 0.958 -1.351 4.140
H -1.487 3.477 2.706
C 1.117 -0.992 3.122
H 1.419 -1.897 1.326
H 1.092 2.801 2.073
N 0.315 -2.288 -6.024
H -0.906 -0.381 2.918
H -2.474 1.287 2.289
C -2.033 1.784 1.423
H -1.556 -0.227 0.732
C 0.210 2.189 2.242
H -2.843 2.152 0.797

Structure: C#C[C@@]12[C@@H](CN)C[C@@H]1CC[C@H]2C(=O)c1ccc(NN)nc1